## Reaction thermochemistry, calculated (isolated molecules, 298.15 K, ±3 kJ/mol)

reaction	heat of reaction (kJ/mol)
COC(=O)CC(C)S + chlorine, ClCl = COC(=O)CC(S)CCl + hydrogen chloride, Cl	-120
COC(=O)CC(C)S + water, O = CC(S)CC(=O)O + methanol, CO	21
COC(=O)CC(C)S + chlorine, ClCl = COC(=O)C(Cl)C(C)S + hydrogen chloride, Cl	-111
COC(=O)CC(C)S + methane, C = CC(C)S + methyl acetate, COC(C)=O	13
COC(=O)CC(C)[N+](=O)[O-] + chlorine, ClCl = COC(=O)C(Cl)C(C)[N+](=O)[O-] + hydrogen chloride, Cl	-102
COC(=O)CC(C)[N+](=O)[O-] + methane, C = ethane, CC + COC(=O)CC[N+](=O)[O-]	24
COC(=O)CC(C)[N+](=O)[O-] + 3 hydrogen, [H][H] = COC(=O)CC(C)N + 2 water, O	-436
COC(=O)CC(C)[N+](=O)[O-] + chlorine, ClCl = COC(=O)CC(C)(Cl)[N+](=O)[O-] + hydrogen chloride, Cl	-105
COC(=O)CC(C)c1ccccc1 + chlorine, ClCl = COC(=O)CC(C)c1cccc(Cl)c1 + hydrogen chloride, Cl	-125
COC(=O)CC(C)c1ccccc1 + nitric acid, O[N+](=O)[O-] = COC(=O)CC(C)c1ccc([N+](=O)[O-])cc1 + water, O	-131
COC(=O)CC(C)c1ccccc1 + chlorine, ClCl = COC(=O)CC(C)c1ccc(Cl)cc1 + hydrogen chloride, Cl	-124
COC(=O)CC(C)c1ccccc1 + water, O = CC(CC(=O)O)c1ccccc1 + methanol, CO	21
COC(C)CC#N + methane, C = hydrogen cyanide, C#N + CCC(C)OC	42
COC(C)CC#N + chlorine, ClCl = COC(C)(Cl)CC#N + hydrogen chloride, Cl	-139
COC(C)CC#N + methane, C = ethane, CC + COCCC#N	26
COC(C)CC#N + chlorine, ClCl = COC(C)C(Cl)C#N + hydrogen chloride, Cl	-96